Bond lengths and angles, computed (gas phase, atoms numbered as in the SMILES, hydrogens last)

**C=C[C@H](C#N)NC(=O)c1ccccc1**

| bond | length (Å) |
| --- | --- |
| C1=C2 | 1.330 |
| C2-C3 | 1.508 |
| C3-C4 | 1.469 |
| C4#N5 | 1.156 |
| C3-N6 | 1.453 |
| N6-C7 | 1.369 |
| C7=O8 | 1.218 |
| C7-C9 | 1.492 |
| C9:C10 | 1.395 |
| C10:C11 | 1.390 |
| C11:C12 | 1.390 |
| C12:C13 | 1.392 |
| C13:C14 | 1.388 |
| C14:C9 | 1.394 |

| angle | value (degrees) |
| --- | --- |
| C1-C2-C3 | 125.2 |
| C2-C3-C4 | 112.2 |
| C2-C3-N6 | 112.0 |
| C4-C3-N6 | 108.9 |
| C3-C4-N5 | 178.0 |
| C3-N6-C7 | 118.9 |
| N6-C7-O8 | 121.7 |
| N6-C7-C9 | 115.7 |
| O8-C7-C9 | 122.6 |
| C7-C9-C10 | 122.7 |
| C7-C9-C14 | 117.4 |
| C10-C9-C14 | 119.9 |
| C9-C10-C11 | 120.0 |
| C10-C11-C12 | 120.0 |

**C=C[C@H](N)NC(=O)c1ccccc1**

| bond | length (Å) |
| --- | --- |
| C1=C2 | 1.331 |
| C2-C3 | 1.502 |
| C3-N4 | 1.442 |
| C3-N5 | 1.465 |
| N5-C6 | 1.359 |
| C6=O7 | 1.222 |
| C6-C8 | 1.496 |
| C8:C9 | 1.395 |
| C9:C10 | 1.390 |
| C10:C11 | 1.390 |
| C11:C12 | 1.392 |
| C12:C13 | 1.388 |
| C13:C8 | 1.394 |

| angle | value (degrees) |
| --- | --- |
| C1-C2-C3 | 124.6 |
| C2-C3-N4 | 112.3 |
| C2-C3-N5 | 107.4 |
| N4-C3-N5 | 115.0 |
| C3-N5-C6 | 119.9 |
| N5-C6-O7 | 121.7 |
| N5-C6-C8 | 116.6 |
| O7-C6-C8 | 121.7 |
| C6-C8-C9 | 123.0 |
| C6-C8-C13 | 117.4 |
| C9-C8-C13 | 119.6 |
| C8-C9-C10 | 120.2 |
| C9-C10-C11 | 120.0 |
| C10-C11-C12 | 119.9 |